Computed conformers (isolated molecules, atoms numbered as in the SMILES, hydrogens last, ±0.4 kJ/mol)

CC(=O)[C@H]1CCN(/C(C)=N\OC(F)(F)F)C[C@@H]1C=O

conformer: shape, ΔE (kJ/mol)
- 1: C1-C2-C4-C5 99°; C6-N7-C8-C9 -12°; C8-N10-O11-C12 -175°; N10-O11-C12-F13 -62°; C16-C17-C18-O19 -121°, 0.0
- 2: C1-C2-C4-C5 95°; C6-N7-C8-C9 -132°; C8-N10-O11-C12 177°; N10-O11-C12-F13 -61°; C16-C17-C18-O19 -122°, 1.7
- 3: C1-C2-C4-C5 -95°; C6-N7-C8-C9 -12°; C8-N10-O11-C12 -175°; N10-O11-C12-F13 -61°; C16-C17-C18-O19 -128°, 10.3

CC(=O)[C@H]1CCN(/C=N/O)C[C@@H]1C(=O)Nc1ccno1

- 1: C1-C2-C4-C5 95°; C6-N7-C8-N9 145°; C8-N9-O10-H30 179°; C11-C12-C13-O14 -103°; C12-C13-N15-C16 -178°, 0.0
- 2: C1-C2-C4-C5 52°; C6-N7-C8-N9 -5°; C8-N9-O10-H30 -180°; C11-C12-C13-O14 -12°; C12-C13-N15-C16 179°; hydrogen bond N15-H···O3 1.97 Å, 15.4
- 3: C1-C2-C4-C5 90°; C6-N7-C8-N9 9°; C8-N9-O10-H30 177°; C11-C12-C13-O14 -101°; C12-C13-N15-C16 7°, 16.9
- 4: C1-C2-C4-C5 49°; C6-N7-C8-N9 -9°; C8-N9-O10-H30 -179°; C11-C12-C13-O14 -21°; C12-C13-N15-C16 178°; hydrogen bond N15-H···O3 2.03 Å, 19.1
- 5: C1-C2-C4-C5 -80°; C6-N7-C8-N9 -144°; C8-N9-O10-H30 -179°; C11-C12-C13-O14 117°; C12-C13-N15-C16 -179°, 22.2

CC(=O)[C@H]1CCN[C@H](C#N)C1

- 1: C1-C2-C4-C5 62°; C2 on C4 equatorial; C9 on C8 axial, 0.0
- 2: C1-C2-C4-C5 -84°; C2 on C4 equatorial; C9 on C8 axial, 7.4
- 3: C1-C2-C4-C5 -39°; C2 on C4 equatorial; C9 on C8 axial, 7.7
- 4: C1-C2-C4-C5 147°; C2 on C4 equatorial; C9 on C8 axial, 9.6
- 5: C1-C2-C4-C5 55°; C2 on C4 axial; C9 on C8 equatorial, 11.9